Effects of one substituent (calculated, isolated molecules, 298.15 K, ±2 kJ/mol):

Bond dissociation enthalpy:

| substituent | molecule | product | bond dissociation enthalpy (kJ/mol) |
| --- | --- | --- | --- |
| isopropyl | CNC(=O)c1cccc(C(C)C)c1 | CNC(=O)c1[c]ccc(C(C)C)c1 + [H] | 464 |
| ethyl | CCc1cccc(C(=O)NC)c1 | CCc1cc[c]c(C(=O)NC)c1 + [H] | 464 |
| methyl | CNC(=O)c1cccc(C)c1 | CNC(=O)c1[c]ccc(C)c1 + [H] | 464 |
| tert-butyl | CNC(=O)c1cccc(C(C)(C)C)c1 | CNC(=O)c1[c]ccc(C(C)(C)C)c1 + [H] | 464 |
| carbamoyl | CNC(=O)c1cccc(C(N)=O)c1 | CNC(=O)c1[c]ccc(C(N)=O)c1 + [H] | 464 |
| vinyl | C=Cc1cccc(C(=O)NC)c1 | C=Cc1cc[c]c(C(=O)NC)c1 + [H] | 465 |
| aminomethyl | CNC(=O)c1cccc(CN)c1 | CNC(=O)c1[c]ccc(CN)c1 + [H] | 465 |
| formyl | CNC(=O)c1cccc(C=O)c1 | CNC(=O)c1[c]ccc(C=O)c1 + [H] | 466 |
| ethynyl | C#Cc1cccc(C(=O)NC)c1 | C#Cc1cc[c]c(C(=O)NC)c1 + [H] | 466 |
| methylthio | CNC(=O)c1cccc(SC)c1 | CNC(=O)c1[c]ccc(SC)c1 + [H] | 466 |
| mercapto | CNC(=O)c1cccc(S)c1 | CNC(=O)c1[c]ccc(S)c1 + [H] | 466 |
| methoxycarbonyl | CNC(=O)c1cccc(C(=O)OC)c1 | CNC(=O)c1[c]ccc(C(=O)OC)c1 + [H] | 467 |
| bromo | CNC(=O)c1cccc(Br)c1 | CNC(=O)c1[c]ccc(Br)c1 + [H] | 467 |
| cyano | CNC(=O)c1cccc(C#N)c1 | CNC(=O)c1[c]ccc(C#N)c1 + [H] | 467 |
| chloro | CNC(=O)c1cccc(Cl)c1 | CNC(=O)c1[c]ccc(Cl)c1 + [H] | 467 |
| carboxy | CNC(=O)c1cccc(C(=O)O)c1 | CNC(=O)c1[c]ccc(C(=O)O)c1 + [H] | 467 |
| fluoro | CNC(=O)c1cccc(F)c1 | CNC(=O)c1[c]ccc(F)c1 + [H] | 468 |
| dimethylamino | CNC(=O)c1cccc(N(C)C)c1 | CNC(=O)c1[c]ccc(N(C)C)c1 + [H] | 468 |
| methylsulfonyl | CNC(=O)c1cccc(S(C)(=O)=O)c1 | CNC(=O)c1[c]ccc(S(C)(=O)=O)c1 + [H] | 469 |
| nitro | CNC(=O)c1cccc([N+](=O)[O-])c1 | CNC(=O)c1[c]ccc([N+](=O)[O-])c1 + [H] | 470 |

Deprotonation enthalpy:

| substituent | molecule | product | deprotonation enthalpy (kJ/mol) |
| --- | --- | --- | --- |
| carboxy | CC(C)(C)CC(=O)OCC(=O)O | CC(C)(C)[CH-]C(=O)OCC(=O)O | 1455 |
| carbamoyl | CC(C)(C)CC(=O)OCC(N)=O | CC(C)(C)[CH-]C(=O)OCC(N)=O | 1486 |
| cyano | CC(C)(C)CC(=O)OCC#N | CC(C)(C)[CH-]C(=O)OCC#N | 1494 |
| acetamido | CC(=O)NCOC(=O)CC(C)(C)C | CC(=O)NCOC(=O)[CH-]C(C)(C)C | 1504 |
| formyl | CC(C)(C)CC(=O)OCC=O | CC(C)(C)[CH-]C(=O)OCC=O | 1505 |
| acetyl | CC(=O)COC(=O)CC(C)(C)C | CC(=O)COC(=O)[CH-]C(C)(C)C | 1507 |
| fluoro | CC(C)(C)CC(=O)OCF | CC(C)(C)[CH-]C(=O)OCF | 1507 |
| bromo | CC(C)(C)CC(=O)OCBr | CC(C)(C)[CH-]C(=O)OCBr | 1507 |
| hydroxy | CC(C)(C)CC(=O)OCO | CC(C)(C)[CH-]C(=O)OCO | 1509 |
| acetoxy | CC(=O)OCOC(=O)CC(C)(C)C | CC(=O)OCOC(=O)[CH-]C(C)(C)C | 1510 |
| mercapto | CC(C)(C)CC(=O)OCS | CC(C)(C)[CH-]C(=O)OCS | 1514 |
| hydroxymethyl | CC(C)(C)CC(=O)OCCO | CC(C)(C)[CH-]C(=O)OCCO | 1525 |
| aminomethyl | CC(C)(C)CC(=O)OCCN | CC(C)(C)[CH-]C(=O)OCCN | 1532 |
| phenyl | CC(C)(C)CC(=O)OCc1ccccc1 | CC(C)(C)[CH-]C(=O)OCc1ccccc1 | 1532 |
| amino | CC(C)(C)CC(=O)OCN | CC(C)(C)[CH-]C(=O)OCN | 1541 |
| cyclopropyl | CC(C)(C)CC(=O)OCC1CC1 | CC(C)(C)[CH-]C(=O)OCC1CC1 | 1541 |
| tert-butyl | CC(C)(C)COC(=O)CC(C)(C)C | CC(C)(C)[CH-]C(=O)OCC(C)(C)C | 1542 |
| dimethylamino | CN(C)COC(=O)CC(C)(C)C | CN(C)COC(=O)[CH-]C(C)(C)C | 1543 |
| methyl | CCOC(=O)CC(C)(C)C | CCOC(=O)[CH-]C(C)(C)C | 1545 |
| H | COC(=O)CC(C)(C)C | COC(=O)[CH-]C(C)(C)C | 1548 |

Proton affinity:

| substituent | molecule | product | proton affinity (kJ/mol) |
| --- | --- | --- | --- |
| cyano | COc1nccc(C#N)n1 | COc1nc(C#N)cc[nH+]1 | 874 |
| methylsulfonyl | COc1nccc(S(C)(=O)=O)n1 | COc1nc(S(C)(=O)=O)cc[nH+]1 | 886 |
| carboxy | COc1nccc(C(=O)O)n1 | COc1nc(C(=O)O)cc[nH+]1 | 890 |
| cyanomethyl | COc1nccc(CC#N)n1 | COc1nc(CC#N)cc[nH+]1 | 903 |
| chloro | COc1nccc(Cl)n1 | COc1nc(Cl)cc[nH+]1 | 908 |
| bromo | COc1nccc(Br)n1 | COc1nc(Br)cc[nH+]1 | 909 |
| methoxycarbonyl | COC(=O)c1ccnc(OC)n1 | COC(=O)c1cc[nH+]c(OC)n1 | 914 |
| H | COc1ncccn1 | COc1nccc[nH+]1 | 919 |
| ethyl | CCc1ccnc(OC)n1 | CCc1cc[nH+]c(OC)n1 | 940 |
| isopropyl | COc1nccc(C(C)C)n1 | COc1nc(C(C)C)cc[nH+]1 | 942 |
| tert-butyl | COc1nccc(C(C)(C)C)n1 | COc1nc(C(C)(C)C)cc[nH+]1 | 945 |
| methylthio | COc1nccc(SC)n1 | COc1nc(SC)cc[nH+]1 | 949 |
| methoxy | COc1ccnc(OC)n1 | COc1cc[nH+]c(OC)n1 | 950 |
| phenyl | COc1nccc(-c2ccccc2)n1 | COc1nc(-c2ccccc2)cc[nH+]1 | 951 |